# Isomers of C6H6N2O4 (calculated, gas phase, 298.15 K, machine-learned potential, ±0.9 kJ/mol)

{"isomer": "CC#CCC(=O)O/N=C\\[N+](=O)[O-]", "relative_enthalpy_kj_per_mol": 5}
{"isomer": "CC#CCC(=O)O/N=C/[N+](=O)[O-]", "relative_enthalpy_kj_per_mol": 0}